## Tautomeric equilibria (calculated, isolated molecules, 298.15 K, machine-learned potential, ±0.016 eV)

tautomer A: tautomer B; ΔH (A to B) (eV); ΔG (A to B) (eV); B at equilibrium (%)
CCCNC(=O)CC: CC=C(O)NCCC; 1.096; 1.092; <1
CCCNC(=O)CC: CCCN=C(O)CC; 0.578; 0.614; <1